Calculated tautomers (gas phase, 298.15 K, from a machine-learned potential, ±0.5 kcal/mol)

| tautomer A | tautomer B | ΔH (A to B) (kcal/mol) | ΔG (A to B) (kcal/mol) |
| --- | --- | --- | --- |
| N=C(O)c1cc(N)cc(C2CC2)c1 | NC(=O)c1cc(N)cc(C2CC2)c1 | -11.5 | -11.7 |
| N=C(O)c1cc(CN)cc(-c2ccccc2)c1 | NCc1cc(C(N)=O)cc(-c2ccccc2)c1 | -11.6 | -11.9 |
| N=C1C=C(CN)CC(=O)C1 | NCc1cc(N)cc(O)c1 | -17.0 | -16.6 |
| NCC1=CC(=O)C=C(N)C1 | NCc1cc(N)cc(O)c1 | -10.5 | -10.2 |
| N=C1C=C(O)CC(CN)=C1 | NCc1cc(N)cc(O)c1 | -19.7 | -19.7 |
| N=C1CC(=O)C=C(CN)C1 | NCc1cc(N)cc(O)c1 | -16.5 | -16.4 |
| NCC1=CC(Cc2ccccc2)=CC(=O)C1 | NCc1cc(O)cc(Cc2ccccc2)c1 | -14.8 | -14.4 |
| NCC1=CC(=Cc2ccccc2)C=C(O)C1 | NCc1cc(O)cc(Cc2ccccc2)c1 | -20.3 | -20.2 |
| NCC1=CC(=Cc2ccccc2)CC(=O)C1 | NCc1cc(O)cc(Cc2ccccc2)c1 | -17.2 | -16.7 |
| NCC1=CC(=O)C=C(Cc2ccccc2)C1 | NCc1cc(O)cc(Cc2ccccc2)c1 | -12.8 | -12.5 |
| NCC1=CC(C(F)(F)F)=CC(=S)C1 | NCc1cc(S)cc(C(F)(F)F)c1 | -24.0 | -24.0 |
| NCC1=CC(C2CC2)=CC(=S)C1 | NCc1cc(S)cc(C2CC2)c1 | -22.2 | -22.3 |
| NCC1=CC(=S)C=C(C2CC2)C1 | NCc1cc(S)cc(C2CC2)c1 | -18.4 | -18.8 |
| NCC1=CC(=S)CC(C2CC2)=C1 | NCc1cc(S)cc(C2CC2)c1 | -21.9 | -22.2 |
| NCC1=CC(=C2CC2)CC(S)=C1 | NCc1cc(S)cc(C2CC2)c1 | -36.2 | -35.8 |
| N=C1C=C(O)C=C(CO)C1 | Nc1cc(O)cc(CO)c1 | -23.2 | -22.9 |
| N=C1C=C(CO)CC(=O)C1 | Nc1cc(O)cc(CO)c1 | -17.8 | -17.4 |
| NC1=CC(=O)C=C(CO)C1 | Nc1cc(O)cc(CO)c1 | -11.1 | -10.8 |
| NC1=CC(=O)CC(CO)=C1 | Nc1cc(O)cc(CO)c1 | -11.8 | -11.3 |
| NC1=CC(=Cc2ccccc2)CC(=O)C1 | Nc1cc(O)cc(Cc2ccccc2)c1 | -16.4 | -16.1 |
| N=C1C=C(O)C=C(Cc2ccccc2)C1 | Nc1cc(O)cc(Cc2ccccc2)c1 | -22.6 | -22.2 |
| NC1=CC(=Cc2ccccc2)C=C(O)C1 | Nc1cc(O)cc(Cc2ccccc2)c1 | -20.4 | -20.2 |
| N=C1CC(=O)C=C(Cc2ccccc2)C1 | Nc1cc(O)cc(Cc2ccccc2)c1 | -16.3 | -16.0 |
| N=C1C=C(S)C=C(C(F)(F)F)C1 | Nc1cc(S)cc(C(F)(F)F)c1 | -25.2 | -25.1 |
| NC1=CC(=S)C=C(C(F)(F)F)C1 | Nc1cc(S)cc(C(F)(F)F)c1 | -16.9 | -17.2 |
| NC1=CC(=S)CC(C(F)(F)F)=C1 | Nc1cc(S)cc(C(F)(F)F)c1 | -19.4 | -19.4 |
| O=C(O)C1=CC([N+](=O)[O-])=CC(=S)C1 | O=C(O)c1cc(S)cc([N+](=O)[O-])c1 | -26.3 | -26.1 |
| O=[N+]([O-])C1=CC(=S)CC(Cl)=C1 | O=[N+]([O-])c1cc(S)cc(Cl)c1 | -25.1 | -25.0 |
| C#Cc1ccccc1C(=C)O | C#Cc1ccccc1C(C)=O | -11.3 | -11.6 |